# Computed isomers (isolated molecules, 298.15 K)

## C13H18N2O6S (±0.3 kcal/mol)

isomer,relative enthalpy (kcal/mol)
C=C[C@@H](C(=O)[C@@H]1COC[C@H]1[N+](=O)[O-])[C@H]1CN[C@@H](C(=O)OC)S1,0.0
C=C[C@@H](C(=O)[C@@H]1COC[C@H]1[N+](=O)[O-])[C@@H]1CN[C@@H](C(=O)OC)S1,3.3
C=C[C@@H](C(=O)[C@@H]1COC[C@@H]1[N+](=O)[O-])[C@H]1CN[C@@H](C(=O)OC)S1,3.8
C=C[C@@H](C(=O)[C@@H]1COC[C@@H]1[N+](=O)[O-])[C@@H]1CN[C@@H](C(=O)OC)S1,4.8

## C14H16ClN3O5S (±0.3 kcal/mol)

isomer,relative enthalpy (kcal/mol)
C#C[C@@]1(Cl)CC[C@](C)(C(=C)C(=O)O)C[C@@H](S(=O)(=O)c2nnno2)C1,0.0
C#C[C@@]1(Cl)CC[C@@](C)(C(=C)C(=O)O)C[C@H](S(=O)(=O)c2nnno2)C1,0.4
C#C[C@@]1(Cl)CC[C@@](C)(C(=C)C(=O)O)C[C@@H](S(=O)(=O)c2nnno2)C1,1.0
C#C[C@@]1(Cl)CC[C@](C)(C(=C)C(=O)O)C[C@H](S(=O)(=O)c2nnno2)C1,2.5

## C13H22F3NOS2 (±0.3 kcal/mol)

isomer,relative enthalpy (kcal/mol)
CC(C)(C)[C@@H]1C[C@@H]2CS[C@H](S)C[C@@]21[C@@H](N)OC(F)(F)F,0.0
CC(C)(C)[C@@H]1C[C@@H]2CS[C@@H](S)C[C@@]21[C@@H](N)OC(F)(F)F,2.0
CC(C)(C)[C@@H]1C[C@H]2CS[C@@H](S)C[C@@]21[C@@H](N)OC(F)(F)F,9.8
CC(C)(C)[C@@H]1C[C@@H]2CS[C@@H](S)C[C@]21[C@@H](N)OC(F)(F)F,11.6

## C7H7N3O (±0.5 kcal/mol)

isomer,relative enthalpy (kcal/mol)
C#CCc1c[nH]c(=O)nc1N,0.0
N#Cc1ccc(CCO)nn1,12.5

## C9H12O (±0.2 kcal/mol)

isomer,relative enthalpy (kcal/mol)
C(/C=C/[C@@H]1CO1)=C\C1CC1,0.0
C(=C/C1CC1)/C=C/[C@@H]1CO1,1.0
C(/C=C\[C@@H]1CO1)=C/C1CC1,2.1
C(=C/[C@@H]1CO1)/C=C/C1CC1,2.2

## C8H13O4P (±0.2 kcal/mol)

isomer,relative enthalpy (kcal/mol)
COC(=O)/C(O)=C/C(=O)CP(C)C,0.0
COC(=O)/C(O)=C\C(=O)CP(C)C,9.5

## C7H11NO3 (±0.2 kcal/mol)

isomer,relative enthalpy (kcal/mol)
CC(=O)[C@@H]1C[C@H](CN)C(=O)O1,0.0
CC(=O)[C@@H]1C[C@@H](CN)C(=O)O1,0.6

## C11H18F4NOPS (±0.3 kcal/mol)

isomer,relative enthalpy (kcal/mol)
CP(C)[C@@H]1CC[C@@](O)(F)[C@@H](S)[C@@H]2NC[C@@]21C(F)(F)F,0.0
CP(C)[C@@H]1CC[C@](O)(F)[C@@H](S)[C@@H]2NC[C@@]21C(F)(F)F,1.2
CP(C)[C@@H]1CC[C@@](O)(F)[C@H](S)[C@H]2NC[C@]21C(F)(F)F,1.8
CP(C)[C@@H]1CC[C@@](O)(F)[C@H](S)[C@@H]2NC[C@@]21C(F)(F)F,4.1